# Bond dissociation enthalpies (computed, isolated molecules, 298.15 K, ±0.5 kcal/mol)

## c1cnc2c(OCC3CCSCC3)cncc2c1

bond: radicals formed; bond dissociation enthalpy (kcal/mol)
- C-O: [c]1cncc2cccnc12 + [O]CC1CCSCC1; 102.3
- C-O: [O]c1cncc2cccnc12 + [CH2]C1CCSCC1; 66.1
- C-C: [CH2]Oc1cncc2cccnc12 + [CH]1CCSCC1; 88.9
- C-H: [c]1cnc2c(OCC3CCSCC3)cncc2c1 + [H]; 113.5
- C-H: [c]1ccc2cncc(OCC3CCSCC3)c2n1 + [H]; 106.1
- C-H: [CH](Oc1cncc2cccnc12)C1CCSCC1 + [H]; 97.1
- C-H: c1cnc2c(OC[C]3CCSCC3)cncc2c1 + [H]; 98.6
- C-H: [CH]1CSCCC1COc1cncc2cccnc12 + [H]; 98.4
- C-H: [CH]1CC(COc2cncc3cccnc23)CCS1 + [H]; 93.2
- C-H: [c]1ncc2cccnc2c1OCC1CCSCC1 + [H]; 107.5
- C-H: [c]1ncc(OCC2CCSCC2)c2ncccc12 + [H]; 106.5
- C-H: [c]1ccnc2c(OCC3CCSCC3)cncc12 + [H]; 112.8

## c1cnc2c(c1)CC1SCC1CC2

- C-H: [c]1cnc2c(c1)CC1SCC1CC2 + [H]; 112.6
- C-H: [c]1ccc2c(n1)CCC1CSC1C2 + [H]; 106.9
- C-H: [c]1ccnc2c1CC1SCC1CC2 + [H]; 111.2
- C-H: [CH]1c2cccnc2CCC2CSC12 + [H]; 88.2
- C-H: c1cnc2c(c1)C[C]1SCC1CC2 + [H]; 91.5
- C-H: [CH]1SC2Cc3cccnc3CCC12 + [H]; 93.4
- C-H: c1cnc2c(c1)CC1SC[C]1CC2 + [H]; 94.6
- C-H: [CH]1Cc2ncccc2CC2SCC12 + [H]; 96.5
- C-H: [CH]1CC2CSC2Cc2cccnc21 + [H]; 86.8

## c1cnc2c(c1)CC2

- C-H: [c]1cnc2c(c1)CC2 + [H]; 113.0
- C-H: [c]1ccc2c(n1)CC2 + [H]; 108.1
- C-H: [c]1ccnc2c1CC2 + [H]; 111.0
- C-H: [CH]1Cc2ncccc21 + [H]; 92.8
- C-H: [CH]1Cc2cccnc21 + [H]; 93.6

## c1cnc2c(c1)CCO2

- C-H: [c]1cnc2c(c1)CCO2 + [H]; 114.3
- C-H: [c]1ccc2c(n1)OCC2 + [H]; 108.5
- C-H: [c]1ccnc2c1CCO2 + [H]; 112.1
- C-H: [CH]1COc2ncccc21 + [H]; 84.6
- C-H: [CH]1Cc2cccnc2O1 + [H]; 94.7